Conformers (computed, gas phase, atoms numbered as in the SMILES, hydrogens last, ±0.4 kJ/mol):

CN(/C=C/CC(=O)O)CCc1ccccc1

| conformer | shape | energy above the lowest (kJ/mol) |
| --- | --- | --- |
| 1 | C1-N2-C3-C4 7°; C3-C4-C5-C6 116°; C4-C5-C6-O7 149°; C5-C6-O8-H24 3°; C1-N2-C9-C10 65° | 0.00 |
| 2 | C1-N2-C3-C4 -6°; C3-C4-C5-C6 121°; C4-C5-C6-O7 10°; C5-C6-O8-H24 -178°; C1-N2-C9-C10 -68° | 2.84 |
| 3 | C1-N2-C3-C4 2°; C3-C4-C5-C6 -108°; C4-C5-C6-O7 111°; C5-C6-O8-H24 178°; C1-N2-C9-C10 87° | 2.99 |
| 4 | C1-N2-C3-C4 3°; C3-C4-C5-C6 -123°; C4-C5-C6-O7 -14°; C5-C6-O8-H24 178°; C1-N2-C9-C10 86° | 3.23 |
| 5 | C1-N2-C3-C4 162°; C3-C4-C5-C6 126°; C4-C5-C6-O7 15°; C5-C6-O8-H24 -178°; C1-N2-C9-C10 120° | 6.23 |

CN(/C=C\CC(=O)O)CCc1ccccc1

| conformer | shape | energy above the lowest (kJ/mol) |
| --- | --- | --- |
| 1 | C1-N2-C3-C4 6°; C3-C4-C5-C6 92°; C4-C5-C6-O7 -100°; C5-C6-O8-H24 -176°; C1-N2-C9-C10 72° | 0.00 |
| 2 | C1-N2-C3-C4 162°; C3-C4-C5-C6 109°; C4-C5-C6-O7 -104°; C5-C6-O8-H24 -177°; C1-N2-C9-C10 72° | 0.99 |
| 3 | C1-N2-C3-C4 169°; C3-C4-C5-C6 100°; C4-C5-C6-O7 -119°; C5-C6-O8-H24 -180°; C1-N2-C9-C10 90° | 2.91 |
| 4 | C1-N2-C3-C4 163°; C3-C4-C5-C6 100°; C4-C5-C6-O7 7°; C5-C6-O8-H24 -178°; C1-N2-C9-C10 89° | 3.71 |

CC(C)(C)COC(=S)CC1CCC1

| conformer | shape | energy above the lowest (kJ/mol) |
| --- | --- | --- |
| 1 | C1-C2-C5-O6 -180°; C2-C5-O6-C7 178°; C5-O6-C7-S8 1°; O6-C7-C9-C10 73°; C7-C9-C10-C11 171° | 0.00 |
| 2 | C1-C2-C5-O6 62°; C2-C5-O6-C7 -175°; C5-O6-C7-S8 -1°; O6-C7-C9-C10 -68°; C7-C9-C10-C11 -65° | 0.16 |
| 3 | C1-C2-C5-O6 -179°; C2-C5-O6-C7 179°; C5-O6-C7-S8 1°; O6-C7-C9-C10 -77°; C7-C9-C10-C11 -174° | 0.20 |
| 4 | C1-C2-C5-O6 -61°; C2-C5-O6-C7 -177°; C5-O6-C7-S8 -1°; O6-C7-C9-C10 -70°; C7-C9-C10-C11 -170° | 2.97 |
| 5 | C1-C2-C5-O6 -63°; C2-C5-O6-C7 110°; C5-O6-C7-S8 0°; O6-C7-C9-C10 83°; C7-C9-C10-C11 -75° | 4.33 |

CS(=O)(=O)c1ccc(NO)nn1

| conformer | shape | energy above the lowest (kJ/mol) |
| --- | --- | --- |
| 1 | C1-S2-C5-C6 140°; C7-C8-N9-O10 -32°; C8-N9-O10-H19 126° | 0.00 |
| 2 | C1-S2-C5-C6 -140°; C7-C8-N9-O10 -32°; C8-N9-O10-H19 127° | 0.10 |
| 3 | C1-S2-C5-C6 143°; C7-C8-N9-O10 170°; C8-N9-O10-H19 7°; hydrogen bond O10-H···N11 1.91 Å | 7.29 |
| 4 | C1-S2-C5-C6 156°; C7-C8-N9-O10 -169°; C8-N9-O10-H19 -8°; hydrogen bond O10-H···N11 1.91 Å | 7.91 |

O=CN(CO)COc1ccccc1

| conformer | shape | energy above the lowest (kJ/mol) |
| --- | --- | --- |
| 1 | O1-C2-N3-C4 176°; C2-N3-C4-O5 -87°; N3-C4-O5-H17 -62°; C2-N3-C6-O7 120°; N3-C6-O7-C8 -77° | 0.00 |
| 2 | O1-C2-N3-C4 -2°; C2-N3-C4-O5 -69°; N3-C4-O5-H17 70°; C2-N3-C6-O7 -128°; N3-C6-O7-C8 70° | 4.03 |
| 3 | O1-C2-N3-C4 -2°; C2-N3-C4-O5 70°; N3-C4-O5-H17 -69°; C2-N3-C6-O7 106°; N3-C6-O7-C8 176° | 4.39 |
| 4 | O1-C2-N3-C4 -169°; C2-N3-C4-O5 79°; N3-C4-O5-H17 52°; C2-N3-C6-O7 -100°; N3-C6-O7-C8 -176° | 5.97 |

CN[C@@H]1CCc2nc(N)ncc2[C@@H]1C(C)(C)C

| conformer | shape | energy above the lowest (kJ/mol) |
| --- | --- | --- |
| 1 | C1-N2-C3-C4 -56°; N7-C8-N9-H27 19°; C12-C13-C14-C15 -44° | 0.00 |
| 2 | C1-N2-C3-C4 -163°; N7-C8-N9-H27 162°; C12-C13-C14-C15 70° | 0.44 |
| 3 | C1-N2-C3-C4 -74°; N7-C8-N9-H27 -19°; C12-C13-C14-C15 68° | 2.38 |
| 4 | C1-N2-C3-C4 -76°; N7-C8-N9-H27 -163°; C12-C13-C14-C15 -165° | 3.44 |